**Bond strengths, calculated (gas phase, 298.15 K, from a machine-learned potential, ±0.5 kcal/mol)**

**CC(C)CCCCCN**

bond: radicals formed; bond dissociation enthalpy (kcal/mol)
C-H: [CH2]C(C)CCCCCN + hydrogen atom ([H]); 101.7
N-H: CC(C)CCCCC[NH] + hydrogen atom ([H]); 99.6
C-H: CC(C)CCC[CH]CN + hydrogen atom ([H]); 99.4
C-H: CC(C)[CH]CCCCN + hydrogen atom ([H]); 99.0
C-H: CC(C)CC[CH]CCN + hydrogen atom ([H]); 99.0
C-H: CC(C)C[CH]CCCN + hydrogen atom ([H]); 98.4
C-H: C[C](C)CCCCCN + hydrogen atom ([H]); 96.9
C-H: CC(C)CCCC[CH]N + hydrogen atom ([H]); 92.4
C-C: [CH2]CCC(C)C + [CH2]CN; 89.0
C-C: [CH2]C(C)C + [CH2]CCCN; 88.7
C-C: [CH2]CC(C)C + [CH2]CCN; 88.6
C-C: methyl radical ([CH3]) + C[CH]CCCCCN; 87.9
C-C: isopropyl radical (C[CH]C) + [CH2]CCCCN; 87.2
C-N: [CH2]CCCCC(C)C + amino radical ([NH2]); 85.3
C-C: [CH2]CCCC(C)C + [CH2]N; 81.8

**CC(=O)NCS(=O)(=O)NCCN**

N-H: CC(=O)[N]CS(=O)(=O)NCCN + hydrogen atom ([H]); 111.0
N-H: CC(=O)NCS(=O)(=O)[N]CCN + hydrogen atom ([H]); 104.5
N-H: CC(=O)NCS(=O)(=O)NCC[NH] + hydrogen atom ([H]); 100.4
C-N: CC([NH])=O + [CH2]S(=O)(=O)NCCN; 100.0
C-N: acetyl radical (C[C]=O) + [NH]CS(=O)(=O)NCCN; 99.7
C-H: [CH2]C(=O)NCS(=O)(=O)NCCN + hydrogen atom ([H]); 97.1
C-H: CC(=O)NCS(=O)(=O)N[CH]CN + hydrogen atom ([H]); 94.6
C-H: CC(=O)N[CH]S(=O)(=O)NCCN + hydrogen atom ([H]); 94.6
C-N: CC(=O)NCS([NH])(=O)=O + [CH2]CN; 94.2
C-H: CC(=O)NCS(=O)(=O)NC[CH]N + hydrogen atom ([H]); 91.0
C-C: methyl radical ([CH3]) + NCCNS(=O)(=O)CN[C]=O; 90.6
C-N: [CH2]CNS(=O)(=O)CNC(C)=O + amino radical ([NH2]); 89.6
C-C: [CH2]NS(=O)(=O)CNC(C)=O + [CH2]N; 81.6
N-S: CC(=O)NC[S](=O)=O + [NH]CCN; 77.3
C-S: [CH2]NC(C)=O + NCCN[S](=O)=O; 69.6

**CC(C)(C)c1cccc(O)c1**

C-H: CC(C)(C)c1cc[c]c(O)c1 + hydrogen atom ([H]); 113.5
C-H: CC(C)(C)c1c[c]cc(O)c1 + hydrogen atom ([H]); 112.4
C-H: CC(C)(C)c1[c]ccc(O)c1 + hydrogen atom ([H]); 112.3
C-H: CC(C)(C)c1[c]c(O)ccc1 + hydrogen atom ([H]); 112.1
C-O: CC(C)(C)c1c[c]ccc1 + hydroxyl radical ([OH]); 111.2
C-H: [CH2]C(C)(C)c1cccc(O)c1 + hydrogen atom ([H]); 102.5
C-C: tert-butyl radical (C[C](C)C) + Oc1c[c]ccc1; 98.3
O-H: CC(C)(C)c1cccc([O])c1 + hydrogen atom ([H]); 86.9
C-C: methyl radical ([CH3]) + C[C](C)c1cccc(O)c1; 76.0

**CSc1ccc(CO)nn1**

C-H: CSc1[c]cc(CO)nn1 + hydrogen atom ([H]); 112.1
C-H: CSc1c[c]c(CO)nn1 + hydrogen atom ([H]); 111.7
O-H: CSc1ccc(C[O])nn1 + hydrogen atom ([H]); 106.5
C-C: CSc1cc[c]nn1 + [CH2]O; 99.1
C-H: [CH2]Sc1ccc(CO)nn1 + hydrogen atom ([H]); 95.4
C-S: C[S] + OCc1cc[c]nn1; 86.4
C-O: [CH2]c1ccc(SC)nn1 + hydroxyl radical ([OH]); 84.1
C-H: CSc1ccc([CH]O)nn1 + hydrogen atom ([H]); 79.7
C-S: methyl radical ([CH3]) + OCc1ccc([S])nn1; 75.4

**C#Cc1cc(S)ccn1**

C-H: [C]#Cc1cc(S)ccn1 + hydrogen atom ([H]); 133.6
C-C: [C]#C + Sc1c[c]ncc1; 132.9
C-H: C#Cc1[c]c(S)ccn1 + hydrogen atom ([H]); 114.0
C-H: C#Cc1cc(S)[c]cn1 + hydrogen atom ([H]); 113.9
C-H: C#Cc1cc(S)c[c]n1 + hydrogen atom ([H]); 107.4
C-S: C#Cc1c[c]ccn1 + sulfanyl radical ([SH]); 87.9
S-H: C#Cc1cc([S])ccn1 + hydrogen atom ([H]); 84.3

**C=CC1COC(=O)C1COC**

C-H: [CH]=CC1COC(=O)C1COC + hydrogen atom ([H]); 111.7
C-H: C=[C]C1COC(=O)C1COC + hydrogen atom ([H]); 108.6
C-C: vinyl radical ([CH]=C) + COCC1[CH]COC1=O; 100.3
C-H: C=CC1[CH]OC(=O)C1COC + hydrogen atom ([H]); 97.5
C-H: [CH2]OCC1C(=O)OCC1C=C + hydrogen atom ([H]); 96.8
C-H: C=CC1COC(=O)C1[CH]OC + hydrogen atom ([H]); 95.7
C-H: C=CC1COC(=O)[C]1COC + hydrogen atom ([H]); 94.3
C-O: [CH2]C1C(=O)OCC1C=C + methoxy radical (C[O]); 86.6
C-H: C=C[C]1COC(=O)C1COC + hydrogen atom ([H]); 86.2
C-O: C=CC1COC(=O)C1C[O] + methyl radical ([CH3]); 84.4
C-C: C=CC1[CH]C(=O)OC1 + [CH2]OC; 83.7